Calculated isomers (gas phase, 298.15 K, ±1 kJ/mol)

**C10H10F3NO2S**

isomer: ΔH relative to the lowest isomer listed (kJ/mol)
CS[C@@H]1C[C@@](C(C)=O)(C(F)(F)F)c2ncoc21: 0.0
CS[C@@H]1C[C@](C(C)=O)(C(F)(F)F)c2ncoc21: 3.2

**C5H9NO3**

O=[N+]([O-])C/C=C\CCO: 0.0
O=[N+]([O-])C/C=C/CCO: 3.1

**C11H11N7O5**

NC(=O)c1oncc1C(=O)c1nn[nH]c1[C@@](O)(/C=N/O)[C@@H]1CN1: 0.0
NC(=O)c1oncc1C(=O)c1nn[nH]c1[C@@](O)(/C=N/O)[C@H]1CN1: 2.5
NC(=O)c1oncc1C(=O)c1nn[nH]c1[C@@](O)(/C=N\O)[C@@H]1CN1: 8.2
NC(=O)c1oncc1C(=O)c1nn[nH]c1[C@@](O)(/C=N\O)[C@H]1CN1: 16.7

**C8H16F2N2**

NN[C@@H]1CCCCC[C@H]1C(F)F: 0.0
NN[C@@H]1CCCCC[C@@H]1C(F)F: 8.6